Electron affinities of radicals (computed, gas phase, 298.15 K, machine-learned potential, ±2 kJ/mol):

radical	anion	electron affinity (kJ/mol)
[O]NC12CCSCC1CC2	[O-]NC12CCSCC1CC2	71.5
O[N]C12CCSCC1CC2	O[N-]C12CCSCC1CC2	74.3
[O]NC1CC(Cl)N1	[O-]NC1CC(Cl)N1	112.1
[O]NC1CCCC(O)N1	[O-]NC1CCCC(O)N1	89.1
O[N]C1CCCC(O)N1	O[N-]C1CCCC(O)N1	76.0
[O]C1CCCC(NO)N1	[O-]C1CCCC(NO)N1	223.4
ONC1CCCC(O)[N]1	ONC1CCCC(O)[N-]1	160.1
[O]NC1CCCCN1	[O-]NC1CCCCN1	66.2
O[N]C1CCCCN1	O[N-]C1CCCCN1	61.7
ONC1CCCC[N]1	ONC1CCCC[N-]1	146.6